## Dissociation curves (computed, gas phase, molecules kept rigid in the shapes that they have in contact, zero with the same shapes far apart, from a machine-learned potential, ±0.4 kJ/mol)

### CO[SiH2]C=O and methanol, CO, O···H

distance (Å): interaction energy (kJ/mol)
- 1.56: -5
- 1.76: -19
- 1.96: -23
- 2.16: -21
- 2.36: -18
- 2.66: -13
- 2.96: -10
- 3.46: -6
- 3.96: -4
- 4.96: -2
- 5.96: -1
- 7.96: 0

### ammonia, N and thiophene, c1ccsc1, N···S

- 2.96: -6
- 3.16: -11
- 3.36: -12
- 3.56: -11
- 3.76: -10
- 4.06: -8
- 4.36: -6
- 4.86: -4
- 5.36: -2
- 6.36: -1
- 7.36: 0
- 9.36: 0

### hydrogen bromide, Br and isobutane, CC(C)C, Br···C

- 3.76: -3
- 3.96: -6
- 4.16: -6
- 4.36: -6
- 4.56: -5
- 4.86: -4
- 5.16: -3
- 5.66: -2
- 6.16: -1
- 7.16: 0
- 8.16: 0
- 10.16: 0